## Electron affinities of radicals, calculated (isolated molecules, 298.15 K, machine-learned potential, ±2 kJ/mol)

radical	anion	electron affinity (kJ/mol)
[C]#CC1CC(=O)NC1=O	[C-]#CC1CC(=O)NC1=O	335.6
C#C[C]1CC(=O)NC1=O	C#C[C-]1CC(=O)NC1=O	232.0
C#CC1[CH]C(=O)NC1=O	C#CC1[CH-]C(=O)NC1=O	232.4
C#CC1CC(=O)[N]C1=O	C#CC1CC(=O)[N-]C1=O	416.6
CS(=O)(=O)[CH]CCCN	CS(=O)(=O)[CH-]CCCN	202.9
CS(=O)(=O)CCCC[NH]	CS(=O)(=O)CCCC[NH-]	145.8
[NH]C1CCC(Cl)CC1	[NH-]C1CCC(Cl)CC1	109.7
[O]B(O)C1CCOCN1	[O-]B(O)C1CCOCN1	317.5
OB(O)C1CCOC[N]1	OB(O)C1CCOC[N-]1	162.6
COC=CCCC[O]	COC=CCCC[O-]	186.8
[S]c1cocc1C1CC1	[S-]c1cocc1C1CC1	212.6